Proton affinities, computed (isolated molecules, 298.15 K, from a machine-learned potential, ±2 kJ/mol)

C=CN1CCN([N+](=O)[O-])CC1

ion formed	atom	proton affinity (kJ/mol)
C=C[NH+]1CCN([N+](=O)[O-])CC1	N	884.7
C=CN1CC[NH+]([N+](=O)[O-])CC1	N	821.3

Oc1ccc(Br)[nH]1

ion formed	atom	proton affinity (kJ/mol)
[OH2+]c1ccc(Br)[nH]1	O	708.3

N#CCC(N)=O

ion formed	atom	proton affinity (kJ/mol)
N#CCC(N)=[OH+]	O	811.0
[NH+]#CCC(N)=O	N	781.1

CSC(Br)CCc1ccncc1

ion formed	atom	proton affinity (kJ/mol)
CSC(Br)CCc1cc[nH+]cc1	N	957.3
C[SH+]C(Br)CCc1ccncc1	S	815.6

NC(N)C(=O)OCC(=O)O

ion formed	atom	proton affinity (kJ/mol)
NC([NH3+])C(=O)OCC(=O)O	N	941.3

COCCC(C)CC(C)=O

ion formed	atom	proton affinity (kJ/mol)
COCCC(C)CC(C)=[OH+]	O	922.4
C[OH+]CCC(C)CC(C)=O	O	920.8

COc1cnc(NO)s1

ion formed	atom	proton affinity (kJ/mol)
COc1c[nH+]c(NO)s1	N	930.3
COc1cnc([NH2+]O)s1	N	848.4
C[OH+]c1cnc(NO)s1	O	756.8

CSC=NOC(=O)CCC#N

ion formed	atom	proton affinity (kJ/mol)
CSC=[NH+]OC(=O)CCC#N	N	882.4
CSC=NOC(=[OH+])CCC#N	O	851.2
CSC=NOC(=O)CCC#[NH+]	N	820.9
C[SH+]C=NOC(=O)CCC#N	S	776.0
CSC=N[OH+]C(=O)CCC#N	O	760.0